**Computed bonds broken and formed (isolated molecules, 298.15 K, bond dissociation enthalpies in kJ/mol, machine-learned potential, ±2 kJ/mol)**

NCc1cnc(CN)cn1 + Br → NCc1cnc(Br)cn1 + CN
Broken: C-C in NCc1cnc(CN)cn1 386, Br-H in Br 365
Formed: C-Br in NCc1cnc(Br)cn1 320, C-H in CN 388
ΔH = 751 - 708 = 43 kJ/mol